Computed electron affinities of radicals (isolated molecules, 298.15 K, ±0.5 kcal/mol)

{"radical": "CCc1cnc([S])cn1", "anion": "CCc1cnc([S-])cn1", "electron_affinity_kcal_per_mol": 64.5}
{"radical": "CN(C)c1cnc(C[NH])cn1", "anion": "CN(C)c1cnc(C[NH-])cn1", "electron_affinity_kcal_per_mol": 24.2}
{"radical": "CN(C)c1cnc([NH])cn1", "anion": "CN(C)c1cnc([NH-])cn1", "electron_affinity_kcal_per_mol": 43.1}
{"radical": "[CH2]S(=O)(=O)c1cnc(N(C)C)cn1", "anion": "[CH2-]S(=O)(=O)c1cnc(N(C)C)cn1", "electron_affinity_kcal_per_mol": 54.0}
{"radical": "CN(C)c1cnc([S])cn1", "anion": "CN(C)c1cnc([S-])cn1", "electron_affinity_kcal_per_mol": 55.1}